# Conformers (calculated, gas phase, atoms numbered as in the SMILES, hydrogens last, machine-learned potential, ±0.1 kcal/mol)

## CP(C)OB(O)c1ccccc1C(=O)N[C@H]1OCCCC[C@H]1O

conformer,shape,energy above the lowest (kcal/mol)
1,C1-P2-O4-B5 123°; P2-O4-B5-O6 151°; O4-B5-O6-H30 177°; O4-B5-C7-C8 -68°; C11-C12-C13-O14 -48°; hydrogen bond O23-H···O6 2.12 Å,0.00
2,C1-P2-O4-B5 -143°; P2-O4-B5-O6 -176°; O4-B5-O6-H30 -178°; O4-B5-C7-C8 91°; C11-C12-C13-O14 169°,0.25
3,C1-P2-O4-B5 130°; P2-O4-B5-O6 -3°; O4-B5-O6-H30 6°; O4-B5-C7-C8 67°; C11-C12-C13-O14 47°,1.52
4,C1-P2-O4-B5 -111°; P2-O4-B5-O6 -28°; O4-B5-O6-H30 14°; O4-B5-C7-C8 92°; C11-C12-C13-O14 171°,2.07
5,C1-P2-O4-B5 173°; P2-O4-B5-O6 -12°; O4-B5-O6-H30 -178°; O4-B5-C7-C8 -154°; C11-C12-C13-O14 66°,7.10

## CP(C)OB(O)c1ccccc1C(=O)N[C@H]1OCCCC[C@@H]1O

conformer,shape,energy above the lowest (kcal/mol)
1,C1-P2-O4-B5 173°; P2-O4-B5-O6 -3°; O4-B5-O6-H30 -178°; O4-B5-C7-C8 -108°; C11-C12-C13-O14 -148°; hydrogen bond O23-H···O14 2.04 Å,0.00
2,C1-P2-O4-B5 125°; P2-O4-B5-O6 3°; O4-B5-O6-H30 0°; O4-B5-C7-C8 141°; C11-C12-C13-O14 -53°; hydrogen bond O23-H···O14 1.78 Å,0.38
3,C1-P2-O4-B5 145°; P2-O4-B5-O6 -17°; O4-B5-O6-H30 11°; O4-B5-C7-C8 85°; C11-C12-C13-O14 179°; hydrogen bond O23-H···O14 1.86 Å,1.76
4,C1-P2-O4-B5 -123°; P2-O4-B5-O6 167°; O4-B5-O6-H30 180°; O4-B5-C7-C8 -105°; C11-C12-C13-O14 -156°,3.60
5,C1-P2-O4-B5 109°; P2-O4-B5-O6 22°; O4-B5-O6-H30 -12°; O4-B5-C7-C8 -81°; C11-C12-C13-O14 172°,3.88

## CP(C)OB(O)c1cnnc2cnccc12

conformer,shape,energy above the lowest (kcal/mol)
1,C1-P2-O4-B5 130°; P2-O4-B5-O6 0°; O4-B5-O6-H23 0°; O4-B5-C7-C8 3°,0.00
2,C1-P2-O4-B5 130°; P2-O4-B5-O6 -1°; O4-B5-O6-H23 0°; O4-B5-C7-C8 -176°,0.48
3,C1-P2-O4-B5 -121°; P2-O4-B5-O6 -164°; O4-B5-O6-H23 1°; O4-B5-C7-C8 37°,3.19
4,C1-P2-O4-B5 121°; P2-O4-B5-O6 -163°; O4-B5-O6-H23 2°; O4-B5-C7-C8 -125°,3.42